**Dissociation curves, calculated (isolated molecules, molecules kept rigid in the shapes that they have in contact, zero with the same shapes far apart, ±0.1 kcal/mol)**

**C#C[C@@H](O)CC and acetonitrile, CC#N, O···C**

distance (Å): interaction energy (kcal/mol)
2.67: -2.9
2.87: -5.5
3.07: -6.1
3.27: -5.8
3.47: -5.1
3.77: -4.0
4.07: -3.0
4.57: -1.9
5.07: -1.3
6.07: -0.6
7.07: -0.3
9.07: -0.1

**C#CCCl and hydrogen sulfide, S, Cl···S**

3.58: -1.8
3.78: -2.7
3.98: -2.9
4.18: -2.8
4.38: -2.5
4.68: -2.0
4.98: -1.5
5.48: -1.0
5.98: -0.6
6.98: -0.3
7.98: -0.1
9.98: 0.0

**O=COC[SiH3] and bromomethane, CBr, C···Br**

3.19: -2.1
3.39: -3.9
3.59: -4.3
3.79: -4.0
3.99: -3.5
4.29: -2.8
4.59: -2.1
5.09: -1.3
5.59: -0.8
6.59: -0.4
7.59: -0.2
9.59: -0.1

**CN(C)C1=CC1 and trimethylamine, CN(C)C, C···C**

3.07: -1.6
3.27: -3.4
3.47: -3.8
3.67: -3.6
3.87: -3.1
4.17: -2.4
4.47: -1.7
4.97: -1.0
5.47: -0.6
6.47: -0.2
7.47: -0.1
9.47: 0.0

**O=C[C@@H](F)CO and acetamide, CC(N)=O, H···O**

1.35: -3.9
1.55: -10.9
1.75: -12.5
1.95: -11.6
2.15: -10.0
2.45: -7.5
2.75: -5.3
3.25: -3.0
3.75: -1.7
4.75: -0.6
5.75: -0.3
7.75: -0.1

**NC/C=C/CS and acetaldehyde, CC=O, S···O**

3.23: -4.4
3.43: -5.6
3.63: -5.9
3.83: -5.7
4.03: -5.4
4.33: -4.7
4.63: -4.1
5.13: -3.3
5.63: -2.6
6.63: -1.5
7.63: -0.8
9.63: -0.2